## Bond dissociation enthalpy by substituent, computed (isolated molecules, 298.15 K, ±0.02 eV)

substituent      molecule                        product                                 bond dissociation enthalpy (eV)
cyclopropyl      NCCC(=O)c1cccc(C2CC2)c1         NCCC(=O)c1[c]ccc(C2CC2)c1 + [H]         4.826
H                NCCC(=O)c1ccccc1                NCCC(=O)c1[c]cccc1 + [H]                4.847
hydroxymethyl    NCCC(=O)c1cccc(CO)c1            NCCC(=O)c1[c]ccc(CO)c1 + [H]            4.854
aminomethyl      NCCC(=O)c1cccc(CN)c1            NCCC(=O)c1[c]ccc(CN)c1 + [H]            4.856
acetyl           CC(=O)c1cccc(C(=O)CCN)c1        CC(=O)c1cc[c]c(C(=O)CCN)c1 + [H]        4.858
formyl           NCCC(=O)c1cccc(C=O)c1           NCCC(=O)c1[c]ccc(C=O)c1 + [H]           4.858
ethyl            CCc1cccc(C(=O)CCN)c1            CCc1cc[c]c(C(=O)CCN)c1 + [H]            4.859
isopropyl        CC(C)c1cccc(C(=O)CCN)c1         CC(C)c1cc[c]c(C(=O)CCN)c1 + [H]         4.860
methyl           Cc1cccc(C(=O)CCN)c1             Cc1cc[c]c(C(=O)CCN)c1 + [H]             4.862
tert-butyl       CC(C)(C)c1cccc(C(=O)CCN)c1      CC(C)(C)c1cc[c]c(C(=O)CCN)c1 + [H]      4.863
phenyl           NCCC(=O)c1cccc(-c2ccccc2)c1     NCCC(=O)c1[c]ccc(-c2ccccc2)c1 + [H]     4.863
vinyl            C=Cc1cccc(C(=O)CCN)c1           C=Cc1cc[c]c(C(=O)CCN)c1 + [H]           4.866
benzyl           NCCC(=O)c1cccc(Cc2ccccc2)c1     NCCC(=O)c1[c]ccc(Cc2ccccc2)c1 + [H]     4.866
ethynyl          C#Cc1cccc(C(=O)CCN)c1           C#Cc1cc[c]c(C(=O)CCN)c1 + [H]           4.873
carbamoyl        NCCC(=O)c1cccc(C(N)=O)c1        NCCC(=O)c1[c]ccc(C(N)=O)c1 + [H]        4.876
carboxy          NCCC(=O)c1cccc(C(=O)O)c1        NCCC(=O)c1[c]ccc(C(=O)O)c1 + [H]        4.877
trifluoromethyl  NCCC(=O)c1cccc(C(F)(F)F)c1      NCCC(=O)c1[c]ccc(C(F)(F)F)c1 + [H]      4.879
cyano            N#Cc1cccc(C(=O)CCN)c1           N#Cc1cc[c]c(C(=O)CCN)c1 + [H]           4.880
bromo            NCCC(=O)c1cccc(Br)c1            NCCC(=O)c1[c]ccc(Br)c1 + [H]            4.881
methylthio       CSc1cccc(C(=O)CCN)c1            CSc1cc[c]c(C(=O)CCN)c1 + [H]            4.881
mercapto         NCCC(=O)c1cccc(S)c1             NCCC(=O)c1[c]ccc(S)c1 + [H]             4.881
methylsulfonyl   CS(=O)(=O)c1cccc(C(=O)CCN)c1    CS(=O)(=O)c1cc[c]c(C(=O)CCN)c1 + [H]    4.883
acetamido        CC(=O)Nc1cccc(C(=O)CCN)c1       CC(=O)Nc1cc[c]c(C(=O)CCN)c1 + [H]       4.885
amino            NCCC(=O)c1cccc(N)c1             NCCC(=O)c1[c]ccc(N)c1 + [H]             4.893
methoxy          COc1cccc(C(=O)CCN)c1            COc1cc[c]c(C(=O)CCN)c1 + [H]            4.894
methoxycarbonyl  COC(=O)c1cccc(C(=O)CCN)c1       COC(=O)c1cc[c]c(C(=O)CCN)c1 + [H]       4.894
fluoro           NCCC(=O)c1cccc(F)c1             NCCC(=O)c1[c]ccc(F)c1 + [H]             4.896
dimethylamino    CN(C)c1cccc(C(=O)CCN)c1         CN(C)c1cc[c]c(C(=O)CCN)c1 + [H]         4.897
hydroxy          NCCC(=O)c1cccc(O)c1             NCCC(=O)c1[c]ccc(O)c1 + [H]             4.898
nitro            NCCC(=O)c1cccc([N+](=O)[O-])c1  NCCC(=O)c1[c]ccc([N+](=O)[O-])c1 + [H]  4.903
chloro           NCCC(=O)c1cccc(Cl)c1            NCCC(=O)c1[c]ccc(Cl)c1 + [H]            4.913
acetoxy          CC(=O)Oc1cccc(C(=O)CCN)c1       CC(=O)Oc1cc[c]c(C(=O)CCN)c1 + [H]       4.936